**Conformers, calculated (gas phase, atoms numbered as in the SMILES, hydrogens last, machine-learned potential, ±0.4 kJ/mol)**

**CC(C)(C)C[C@H](O)[Si](C)(C)C**

conformer: shape | energy above the lowest (kJ/mol)
1: C1-C2-C5-C6 -71°; C2-C5-C6-O7 -87°; C5-C6-O7-H24 60°; C5-C6-Si8-C9 -66° | 0.00
2: C1-C2-C5-C6 -69°; C2-C5-C6-O7 -83°; C5-C6-O7-H24 178°; C5-C6-Si8-C9 170° | 3.17
3: C1-C2-C5-C6 54°; C2-C5-C6-O7 -77°; C5-C6-O7-H24 -59°; C5-C6-Si8-C9 61° | 4.39

**C=C[C@H](S/C=C/c1ccc(OC)cc1)[N+](=O)[O-]**

1: C1-C2-C3-S4 -119°; C2-C3-S4-C5 -50°; C3-S4-C5-C6 128°; C5-C6-C7-C8 -7°; C9-C10-O11-C12 -179° | 0.00
2: C1-C2-C3-S4 -118°; C2-C3-S4-C5 -49°; C3-S4-C5-C6 134°; C5-C6-C7-C8 2°; C9-C10-O11-C12 -178° | 0.23
3: C1-C2-C3-S4 -121°; C2-C3-S4-C5 -52°; C3-S4-C5-C6 132°; C5-C6-C7-C8 -10°; C9-C10-O11-C12 1° | 0.49
4: C1-C2-C3-S4 -120°; C2-C3-S4-C5 169°; C3-S4-C5-C6 -136°; C5-C6-C7-C8 -175°; C9-C10-O11-C12 178° | 2.10
5: C1-C2-C3-S4 -121°; C2-C3-S4-C5 170°; C3-S4-C5-C6 -138°; C5-C6-C7-C8 -177°; C9-C10-O11-C12 -180° | 2.15

**C=C[C@H](S/C=C\c1ccc(OC)cc1)[N+](=O)[O-]**

1: C1-C2-C3-S4 -119°; C2-C3-S4-C5 174°; C3-S4-C5-C6 159°; C5-C6-C7-C8 -151°; C9-C10-O11-C12 -180° | 0.00
2: C1-C2-C3-S4 -121°; C2-C3-S4-C5 171°; C3-S4-C5-C6 -169°; C5-C6-C7-C8 -18°; C9-C10-O11-C12 0° | 0.17
3: C1-C2-C3-S4 -119°; C2-C3-S4-C5 176°; C3-S4-C5-C6 159°; C5-C6-C7-C8 -150°; C9-C10-O11-C12 2° | 0.50
4: C1-C2-C3-S4 -120°; C2-C3-S4-C5 -60°; C3-S4-C5-C6 -177°; C5-C6-C7-C8 -22°; C9-C10-O11-C12 -179° | 4.23
5: C1-C2-C3-S4 -117°; C2-C3-S4-C5 -178°; C3-S4-C5-C6 -50°; C5-C6-C7-C8 -47°; C9-C10-O11-C12 180° | 4.36

**CS(=O)(=O)[C@]12CCC[C@H]1[C@](F)(Cl)[C@@H](N)[C@@H](NO)N2C(F)(F)F**

1: C1-S2-C5-C6 -67°; C10-C13-N14-H34 69°; C13-C15-N16-O17 -83°; C15-N16-O17-H38 -120°; C15-N18-C19-F20 -31° | 0.00
2: C1-S2-C5-C6 -50°; C10-C13-N14-H34 -170°; C13-C15-N16-O17 -59°; C15-N16-O17-H38 -120°; C15-N18-C19-F20 63° | 10.60
3: C1-S2-C5-C6 -57°; C10-C13-N14-H34 69°; C13-C15-N16-O17 -91°; C15-N16-O17-H38 -117°; C15-N18-C19-F20 172° | 14.96
4: C1-S2-C5-C6 48°; C10-C13-N14-H34 75°; C13-C15-N16-O17 -82°; C15-N16-O17-H38 -120°; C15-N18-C19-F20 -150° | 15.55
5: C1-S2-C5-C6 -53°; C10-C13-N14-H34 57°; C13-C15-N16-O17 -144°; C15-N16-O17-H38 -116°; C15-N18-C19-F20 -71° | 19.60